# Calculated reaction thermochemistry (isolated molecules, 298.15 K, ±0.5 to 1 kcal/mol)

reaction: type; reaction enthalpy (kcal/mol)
CN(C)C(Cl)Nc1cc2ccccc2nn1 + O → CN(C)C(O)Nc1cc2ccccc2nn1 + Cl: exchange of chlorine for hydroxyl; 1.4
CN(C)C(Cl)Nc1cc2ccccc2nn1 + O[N+](=O)[O-] → CN(C)C(Cl)Nc1cc2ccc([N+](=O)[O-])cc2nn1 + O: nitration of the aromatic ring with nitric acid; -29.5
CN(C)C(Cl)Nc1cc2ccccc2nn1 + ClCl → CN(C)C(Cl)(Cl)Nc1cc2ccccc2nn1 + Cl: chlorination of a saturated carbon; -26.5
CN(C)C(Cl)Nc1cc2ccccc2nn1 + ClCl → CN(C)C(Cl)Nc1cc2cccc(Cl)c2nn1 + Cl: chlorination of the aromatic ring; -26.7
C=CC(O)CCF + ClCl → C=CC(O)(Cl)CCF + Cl: chlorination of a saturated carbon; -34.3
C=CC(O)CCF + ClCl → C=CC(O)C(Cl)CF + Cl: chlorination of a saturated carbon; -28.1
C=CC(O)CCF + Br → CC(Br)C(O)CCF: addition of hydrogen bromide to the C=C bond; -20.5
C=CC(O)CCF → C=CC(=O)CCF + [H][H]: loss of hydrogen from the alcohol; 13.9
CN(C)COCN(C)C + ClCl → CN(C)COC(Cl)N(C)C + Cl: chlorination of a saturated carbon; -37.9
CN(C)COCN(C)C + ClCl → CN(C)COCN(C)CCl + Cl: chlorination of a saturated carbon; -34.0
CN(C)N=O + ClCl → CN(CCl)N=O + Cl: chlorination of a saturated carbon; -28.7
CC(=O)NCC(C)C(C)(C)C + ClCl → CC(=O)NC(Cl)C(C)C(C)(C)C + Cl: chlorination of a saturated carbon; -31.0
CC(=O)NCC(C)C(C)(C)C + C → CC + CC(=O)NCC(C)C(C)C: exchange of groups with methane; 3.3
CC(=O)NCC(C)C(C)(C)C + O → CC(=O)O + CC(CN)C(C)(C)C: hydrolysis of the C(=O)-N bond; 6.6
CC(=O)NCC(C)C(C)(C)C + ClCl → CC(=O)NCC(C)(Cl)C(C)(C)C + Cl: chlorination of a saturated carbon; -33.4
N#Cc1cccc(C2CC2)n1 + O → NC(=O)c1cccc(C2CC2)n1: addition of water to the C≡N bond; -23.8
N#Cc1cccc(C2CC2)n1 + O[N+](=O)[O-] → N#Cc1ccc([N+](=O)[O-])c(C2CC2)n1 + O: nitration of the aromatic ring with nitric acid; -23.5
N#Cc1cccc(C2CC2)n1 + O[N+](=O)[O-] → N#Cc1nc(C2CC2)ccc1[N+](=O)[O-] + O: nitration of the aromatic ring with nitric acid; -22.4
Cc1ccc(C#N)cc1CO + C → C#N + Cc1ccc(C)c(CO)c1: exchange of groups with methane; 9.4
Cc1ccc(C#N)cc1CO → Cc1ccc(C#N)cc1C=O + [H][H]: loss of hydrogen from the alcohol; 15.8
Cc1ccc(C#N)cc1CO + ClCl → Cc1ccc(C#N)c(Cl)c1CO + Cl: chlorination of the aromatic ring; -26.7
Cc1ccc(C#N)cc1CO + O[N+](=O)[O-] → Cc1c(CO)cc(C#N)cc1[N+](=O)[O-] + O: nitration of the aromatic ring with nitric acid; -24.9
C=C(C)c1cccc(OP(=O)(O)O)c1 + Cl → CC(CCl)c1cccc(OP(=O)(O)O)c1: addition of hydrogen chloride to the C=C bond; -11.8
C=C(C)c1cccc(OP(=O)(O)O)c1 + ClCl → C=C(CCl)c1cccc(OP(=O)(O)O)c1 + Cl: chlorination of a saturated carbon; -26.8
C=C(C)c1cccc(OP(=O)(O)O)c1 + O → C=C(C)c1cccc(O)c1 + O=P(O)(O)O: hydrolysis of the phosphate; -0.6
C=C(C)c1cccc(OP(=O)(O)O)c1 + O → CC(C)(O)c1cccc(OP(=O)(O)O)c1: addition of water to the C=C bond; -10.7